# Effects of one substituent, computed (gas phase, 298.15 K, from a machine-learned potential, ±3 kJ/mol)

## Addition of bromine to the C=C bond with BrBr

substituent: molecule | product | reaction enthalpy (kJ/mol)
benzyl: C1=CN(Cc2ccccc2)C=CN1 | BrC1NC=CN(Cc2ccccc2)C1Br | -157
methoxymethyl: COCN1C=CNC=C1 | COCN1C=CNC(Br)C1Br | -153
amino: NN1C=CNC=C1 | NN1C=CNC(Br)C1Br | -148
2-furyl: C1=CN(c2ccco2)C=CN1 | BrC1NC=CN(c2ccco2)C1Br | -143
acetamido: CC(=O)NN1C=CNC=C1 | CC(=O)NN1C=CNC(Br)C1Br | -142
mercapto: SN1C=CNC=C1 | SN1C=CNC(Br)C1Br | -139
4-pyridyl: C1=CN(c2ccncc2)C=CN1 | BrC1NC=CN(c2ccncc2)C1Br | -137
4-nitrophenyl: O=[N+]([O-])c1ccc(N2C=CNC=C2)cc1 | O=[N+]([O-])c1ccc(N2C=CNC(Br)C2Br)cc1 | -136

## Bond dissociation enthalpy

substituent: molecule | product | bond dissociation enthalpy (kJ/mol)
carbamoyl: NC(=O)C1C=CCC=C1 | NC(=O)C1[C]=CCC=C1 + [H] | 460
4-methoxyphenyl: COc1ccc(C2C=CCC=C2)cc1 | COc1ccc(C2[C]=CCC=C2)cc1 + [H] | 462
dimethylphosphino: CP(C)C1C=CCC=C1 | CP(C)C1[C]=CCC=C1 + [H] | 462
4-(trifluoromethyl)phenyl: FC(F)(F)c1ccc(C2C=CCC=C2)cc1 | FC(F)(F)c1ccc(C2[C]=CCC=C2)cc1 + [H] | 462
4-cyanophenyl: N#Cc1ccc(C2C=CCC=C2)cc1 | N#Cc1ccc(C2[C]=CCC=C2)cc1 + [H] | 463
methoxycarbonyl: COC(=O)C1C=CCC=C1 | COC(=O)C1[C]=CCC=C1 + [H] | 465
acetoxy: CC(=O)OC1C=CCC=C1 | CC(=O)OC1[C]=CCC=C1 + [H] | 466
methylsulfonyl: CS(=O)(=O)C1C=CCC=C1 | CS(=O)(=O)C1[C]=CCC=C1 + [H] | 470

## Oxime formation with NO

substituent: molecule | product | reaction enthalpy (kJ/mol)
dimethylamino: CN(C)CC(O)CC=O | CN(C)CC(O)CC=NO + O | -53
ethynyl: C#CCC(O)CC=O | C#CCC(O)CC=NO + O | -53
acetamido: CC(=O)NCC(O)CC=O | CC(=O)NCC(O)CC=NO + O | -52
fluoro: O=CCC(O)CF | ON=CCC(O)CF + O | -51
methylsulfonyl: CS(=O)(=O)CC(O)CC=O | CS(=O)(=O)CC(O)CC=NO + O | -51
H: CC(O)CC=O | CC(O)CC=NO + O | -46
benzyl: O=CCC(O)CCc1ccccc1 | ON=CCC(O)CCc1ccccc1 + O | -43